**Enthalpies of homolysis, calculated (isolated molecules, 298.15 K, machine-learned potential, ±2 kJ/mol)**

**O=C(C=Cc1ccco1)CCO**

bond	radicals formed	enthalpy of homolysis (kJ/mol)
C-C	[CH2]C(=O)C=Cc1ccco1 + [CH2]O	347.7
C-C	O=[C]C=Cc1ccco1 + [CH2]CO	361.8
C-H	O=C([CH]CO)C=Cc1ccco1 + [H]	389.7
C-H	O=C(C=Cc1ccco1)C[CH]O + [H]	396.1
C-O	[CH2]CC(=O)C=Cc1ccco1 + [OH]	402.9
C-C	O=[C]CCO + [CH]=Cc1ccco1	420.9
O-H	[O]CCC(=O)C=Cc1ccco1 + [H]	452.2
C-H	O=C(C=[C]c1ccco1)CCO + [H]	463.2
C-H	O=C([C]=Cc1ccco1)CCO + [H]	472.8
C-H	O=C(C=Cc1cc[c]o1)CCO + [H]	501.4
C-H	O=C(C=Cc1c[c]co1)CCO + [H]	503.2
C-H	O=C(C=Cc1[c]cco1)CCO + [H]	503.4
C-C	[CH]=CC(=O)CCO + [c]1ccco1	537.8

**ON=Cc1ccnc(B(O)O)n1**

bond	radicals formed	enthalpy of homolysis (kJ/mol)
N-O	[OH] + [N]=Cc1ccnc(B(O)O)n1	261.2
O-H	[O]N=Cc1ccnc(B(O)O)n1 + [H]	341.5
C-H	ON=[C]c1ccnc(B(O)O)n1 + [H]	439.4
C-C	[CH]=NO + OB(O)c1n[c]ccn1	441.5
C-H	ON=Cc1c[c]nc(B(O)O)n1 + [H]	448.4
C-B	ON=Cc1ccn[c]n1 + O[B]O	476.0
C-H	ON=Cc1[c]cnc(B(O)O)n1 + [H]	479.6
O-H	[O]B(O)c1nccc(C=NO)n1 + [H]	488.0
B-O	O[B]c1nccc(C=NO)n1 + [OH]	634.4

**C#CCC(Cl)CCS**

bond	radicals formed	enthalpy of homolysis (kJ/mol)
C-S	C#CCC(Cl)C[CH2] + [SH]	314.9
C-C	C#C[CH2] + SCC[CH]Cl	323.2
C-C	C#CCC([CH2])Cl + [CH2]S	352.4
C-Cl	C#CC[CH]CCS + [Cl]	360.3
S-H	C#CCC(Cl)CC[S] + [H]	364.1
C-C	C#CC[CH]Cl + [CH2]CS	372.9
C-H	C#C[CH]C(Cl)CCS + [H]	375.4
C-H	C#CCC(Cl)C[CH]S + [H]	395.3
C-H	C#CC[C](Cl)CCS + [H]	408.9
C-H	C#CCC(Cl)[CH]CS + [H]	411.1
C-C	[C]#C + [CH2]C(Cl)CCS	520.8
C-H	[C]#CCC(Cl)CCS + [H]	558.5

**CC(=O)Oc1ccc2ccc(C)nc2c1**

bond	radicals formed	enthalpy of homolysis (kJ/mol)
C-O	C[C]=O + Cc1ccc2ccc([O])cc2n1	315.8
C-H	[CH2]c1ccc2ccc(OC(C)=O)cc2n1 + [H]	379.9
C-C	[CH3] + Cc1ccc2ccc(O[C]=O)cc2n1	389.7
C-H	[CH2]C(=O)Oc1ccc2ccc(C)nc2c1 + [H]	412.1
C-C	CC(=O)Oc1ccc2cc[c]nc2c1 + [CH3]	415.4
C-O	CC([O])=O + Cc1ccc2cc[c]cc2n1	418.7
C-H	CC(=O)Oc1ccc2[c]cc(C)nc2c1 + [H]	470.1
C-H	CC(=O)Oc1ccc2c[c]c(C)nc2c1 + [H]	472.1
C-H	CC(=O)Oc1c[c]c2ccc(C)nc2c1 + [H]	473.1
C-H	CC(=O)Oc1[c]cc2ccc(C)nc2c1 + [H]	477.9
C-H	CC(=O)Oc1[c]c2nc(C)ccc2cc1 + [H]	489.6

**C(=Nc1nnc[nH]1)C1(Sc2ccn[nH]2)CCCCCC1**

bond	radicals formed	enthalpy of homolysis (kJ/mol)
C-S	C(=Nc1nnc[nH]1)[C]1CCCCCC1 + [S]c1ccn[nH]1	198.2
C-C	[CH]=Nc1nnc[nH]1 + c1cc(S[C]2CCCCCC2)[nH]n1	382.5
C-H	[CH]1CCCCCC1(C=Nc1nnc[nH]1)Sc1ccn[nH]1 + [H]	398.0
N-H	C1=NN=C(N=CC2(Sc3ccn[nH]3)CCCCCC2)[N]1 + [H]	408.4
C-H	[CH]1CCCCC(C=Nc2nnc[nH]2)(Sc2ccn[nH]2)C1 + [H]	409.2
C-H	[CH]1CCCC(C=Nc2nnc[nH]2)(Sc2ccn[nH]2)CC1 + [H]	411.0
C-S	[S]C1(C=Nc2nnc[nH]2)CCCCCC1 + [c]1ccn[nH]1	416.8
C-H	[C](=Nc1nnc[nH]1)C1(Sc2ccn[nH]2)CCCCCC1 + [H]	424.8
N-H	C1=N[N]C(SC2(C=Nc3nnc[nH]3)CCCCCC2)=C1 + [H]	430.8
C-N	[N]=CC1(Sc2ccn[nH]2)CCCCCC1 + [c]1nnc[nH]1	436.4
C-H	[c]1cc(SC2(C=Nc3nnc[nH]3)CCCCCC2)[nH]n1 + [H]	489.2
C-H	[c]1nnc(N=CC2(Sc3ccn[nH]3)CCCCCC2)[nH]1 + [H]	496.4
C-H	[c]1cn[nH]c1SC1(C=Nc2nnc[nH]2)CCCCCC1 + [H]	504.3

**O=[N+]([O-])PCC1CO1**

bond	radicals formed	enthalpy of homolysis (kJ/mol)
N-P	O=[N+][O-] + [PH]CC1CO1	197.4
C-P	O=[N+]([O-])[PH] + [CH2]C1CO1	310.4
P-H	O=[N+]([O-])[P]CC1CO1 + [H]	341.8
C-C	[CH2]P[N+](=O)[O-] + [CH]1CO1	391.8
C-H	O=[N+]([O-])P[CH]C1CO1 + [H]	400.6
C-H	O=[N+]([O-])PC[C]1CO1 + [H]	431.5
C-H	O=[N+]([O-])PCC1[CH]O1 + [H]	435.2

**C=C(C)CC(F)=S**

bond	radicals formed	enthalpy of homolysis (kJ/mol)
C-H	C=C(C)[CH]C(F)=S + [H]	323.9
C-C	[CH2]C(=C)C + F[C]=S	332.4
C-C	C=[C]C + [CH2]C(F)=S	349.5
C-H	[CH2]C(=C)CC(F)=S + [H]	371.4
C-C	C=[C]CC(F)=S + [CH3]	421.0
C-F	C=C(C)C[C]=S + [F]	467.8
C-H	[CH]=C(C)CC(F)=S + [H]	470.0

**C#CCOc1cccc(C(=O)O)c1**

bond	radicals formed	enthalpy of homolysis (kJ/mol)
C-O	C#C[CH2] + [O]c1cccc(C(=O)O)c1	226.7
C-H	C#C[CH]Oc1cccc(C(=O)O)c1 + [H]	363.2
C-O	C#CC[O] + O=C(O)c1c[c]ccc1	429.4
C-C	C#CCOc1c[c]ccc1 + O=[C]O	447.6
O-H	C#CCOc1cccc(C([O])=O)c1 + [H]	457.8
C-O	C#CCOc1cccc([C]=O)c1 + [OH]	458.0
C-H	C#CCOc1c[c]cc(C(=O)O)c1 + [H]	473.1
C-H	C#CCOc1[c]ccc(C(=O)O)c1 + [H]	474.0
C-H	C#CCOc1[c]c(C(=O)O)ccc1 + [H]	477.0
C-H	C#CCOc1cc[c]c(C(=O)O)c1 + [H]	480.2
C-C	[C]#C + [CH2]Oc1cccc(C(=O)O)c1	502.6
C-H	[C]#CCOc1cccc(C(=O)O)c1 + [H]	559.0